Conformers, computed (isolated molecules, atoms numbered as in the SMILES, hydrogens last, machine-learned potential, ±0.1 kcal/mol)

C=C[C@H]1C(=O)N[C@H]1C(C)=O:

| conformer | shape | relative energy (kcal/mol) |
| --- | --- | --- |
| 1 | C1-C2-C3-C4 130°; N6-C7-C8-C9 -176° | 0.00 |
| 2 | C1-C2-C3-C4 -6°; N6-C7-C8-C9 -177° | 0.71 |

C=C[C@H]1C(=O)N[C@@H]1C(C)=O:

| conformer | shape | relative energy (kcal/mol) |
| --- | --- | --- |
| 1 | C1-C2-C3-C4 129°; N6-C7-C8-C9 180° | 0.00 |
| 2 | C1-C2-C3-C4 -120°; N6-C7-C8-C9 -179° | 0.56 |
| 3 | C1-C2-C3-C4 130°; N6-C7-C8-C9 -25° | 0.91 |
| 4 | C1-C2-C3-C4 -126°; N6-C7-C8-C9 -23° | 1.01 |

C=C[C@H]1C(=O)N[C@@H]1C(N)=O:

| conformer | shape | relative energy (kcal/mol) |
| --- | --- | --- |
| 1 | C1-C2-C3-C4 13°; N6-C7-C8-N9 -12°; C7-C8-N9-H17 -176° | 0.00 |
| 2 | C1-C2-C3-C4 -129°; N6-C7-C8-N9 -12°; C7-C8-N9-H17 -175° | 0.16 |
| 3 | C1-C2-C3-C4 130°; N6-C7-C8-N9 -15°; C7-C8-N9-H17 -177° | 0.39 |